# Computed geometry (isolated molecules, Å, at the energy minimum)

## N#CCOC(=O)[C@@H](O)Cc1ccccc1, C11H11NO3

Rotational constants (GHz): 0.808, 0.467, 0.350

26
N#CCOC(=O)[C@@H](O)Cc1ccccc1
N 3.647 2.433 2.030
C 2.901 1.553 2.093
C 1.943 0.455 2.199
O 1.965 -0.247 0.954
C 1.038 -1.215 0.875
O 0.313 -1.523 1.785
C 0.992 -1.849 -0.497
O 0.050 -2.888 -0.491
C 0.655 -0.793 -1.563
C -0.547 0.034 -1.198
C -0.388 1.316 -0.671
C -1.493 2.068 -0.283
C -2.773 1.543 -0.419
C -2.942 0.269 -0.950
C -1.837 -0.481 -1.337
H 2.218 -0.210 3.016
H 0.944 0.845 2.389
H 1.983 -2.259 -0.712
H -0.390 -2.866 0.367
H 1.524 -0.152 -1.704
H 0.484 -1.340 -2.490
H 0.607 1.733 -0.575
H -1.354 3.063 0.116
H -3.633 2.126 -0.121
H -3.936 -0.142 -1.065
H -1.969 -1.472 -1.747

## N#CCOC(=O)[C@@H](O)Cl, C4H4ClNO3

Rotational constants (GHz): 3.153, 0.734, 0.649

13
N#CCOC(=O)[C@@H](O)Cl
N -1.781 1.493 2.581
C -1.749 1.150 1.478
C -1.722 0.742 0.070
O -0.387 0.725 -0.439
C 0.323 -0.356 -0.093
O -0.067 -1.240 0.620
C 1.701 -0.366 -0.725
O 2.547 -1.177 -0.033
Cl 1.424 -0.933 -2.426
H -2.256 1.470 -0.532
H -2.177 -0.240 -0.031
H 2.126 0.627 -0.814
H 2.019 -1.894 0.343

## N#CCOC(=O)[C@@H](O)F, C4H4FNO3

Rotational constants (GHz): 3.856, 0.895, 0.807

13
N#CCOC(=O)[C@@H](O)F
N 2.779 1.945 -0.621
C 1.841 1.758 0.026
C 0.644 1.549 0.847
O -0.368 0.855 0.113
C -0.175 -0.466 0.014
O 0.764 -1.062 0.465
C -1.327 -1.157 -0.710
O -0.950 -2.385 -1.143
F -2.338 -1.241 0.235
H 0.911 0.992 1.741
H 0.210 2.507 1.112
H -1.712 -0.575 -1.542
H -0.276 -2.719 -0.538

## N#CCOC(=O)C(O)O, C4H5NO4

Rotational constants (GHz): 3.843, 0.906, 0.816

14
N#CCOC(=O)C(O)O
N 3.364 0.409 -1.468
C 2.614 -0.284 -0.927
C 1.686 -1.173 -0.221
O 0.729 -0.430 0.533
C -0.278 0.077 -0.192
O -0.387 -0.034 -1.382
C -1.302 0.793 0.680
O -2.068 -0.249 1.230
O -2.043 1.675 -0.082
H 2.232 -1.769 0.502
H 1.185 -1.816 -0.941
H -0.808 1.374 1.458
H -2.759 0.154 1.762
H -2.166 1.274 -0.951

## NC(=O)[C@@H](O)C(=O)OCC=O, C5H7NO5

Rotational constants (GHz): 1.917, 0.814, 0.643

18
NC(=O)[C@@H](O)C(=O)OCC=O
N 0.625 1.631 -1.137
C -0.127 2.097 -0.125
O -0.681 3.181 -0.117
C -0.245 1.216 1.134
O -1.224 1.740 1.964
C -0.580 -0.211 0.740
O -1.658 -0.631 0.439
O 0.554 -0.962 0.736
C 0.394 -2.269 0.221
C 0.496 -2.277 -1.282
O 0.712 -1.290 -1.940
H 0.856 0.651 -1.216
H 0.631 2.179 -1.979
H 0.733 1.207 1.625
H -1.486 2.575 1.544
H -0.565 -2.697 0.516
H 1.198 -2.877 0.633
H 0.370 -3.264 -1.755

## NC(=O)[C@@H](O)C(=O)OCCc1ccccc1, C11H13NO4

Rotational constants (GHz): 0.847, 0.353, 0.286

29
NC(=O)[C@@H](O)C(=O)OCCc1ccccc1
N -1.298 -0.313 3.125
C -1.037 -1.250 2.189
O 0.044 -1.768 2.004
C -2.250 -1.599 1.316
O -3.458 -1.292 1.957
C -2.199 -0.840 -0.006
O -3.121 -0.143 -0.359
O -1.086 -1.047 -0.682
C -0.962 -0.334 -1.933
C 0.495 -0.402 -2.340
C 1.386 0.398 -1.428
C 1.797 -0.120 -0.199
C 2.582 0.642 0.658
C 2.970 1.929 0.298
C 2.564 2.453 -0.924
C 1.776 1.690 -1.779
H -0.575 -0.095 3.786
H -2.255 -0.092 3.328
H -2.171 -2.665 1.098
H -3.955 -0.746 1.330
H -1.615 -0.815 -2.661
H -1.293 0.692 -1.785
H 0.569 -0.020 -3.360
H 0.805 -1.448 -2.360
H 1.486 -1.111 0.102
H 2.887 0.227 1.608
H 3.585 2.518 0.964
H 2.862 3.451 -1.213
H 1.465 2.101 -2.732